## Bond dissociation enthalpies (calculated, isolated molecules, 298.15 K, from a machine-learned potential, ±0.5 kcal/mol)

### CC(=O)OC(CN)NC(=O)c1ccccc1

bond,radicals formed,bond dissociation enthalpy (kcal/mol)
C-C,CC(=O)O[CH]NC(=O)c1ccccc1 + [CH2]N,82.8
C-O,CC([O])=O + NC[CH]NC(=O)c1ccccc1,85.1
C-N,[CH2]C(NC(=O)c1ccccc1)OC(C)=O + [NH2] (amino radical),89.4
C-C,[CH3] (methyl radical) + NCC(NC(=O)c1ccccc1)O[C]=O,93.5
C-H,CC(=O)OC([CH]N)NC(=O)c1ccccc1 + [H] (hydrogen atom),94.7
C-O,C[C]=O (acetyl radical) + NCC([O])NC(=O)c1ccccc1,97.7
C-N,CC(=O)OC([NH])CN + O=[C]c1ccccc1,98.0
C-H,[CH2]C(=O)OC(CN)NC(=O)c1ccccc1 + [H] (hydrogen atom),98.6
C-N,CC(=O)O[CH]CN + [NH]C(=O)c1ccccc1,99.8
C-H,CC(=O)O[C](CN)NC(=O)c1ccccc1 + [H] (hydrogen atom),100.5
C-C,CC(=O)OC(CN)N[C]=O + [c]1ccccc1 (phenyl radical),101.8
N-H,CC(=O)OC(C[NH])NC(=O)c1ccccc1 + [H] (hydrogen atom),103.2
N-H,CC(=O)OC(CN)[N]C(=O)c1ccccc1 + [H] (hydrogen atom),110.3
C-H,CC(=O)OC(CN)NC(=O)c1[c]cccc1 + [H] (hydrogen atom),111.0
C-H,CC(=O)OC(CN)NC(=O)c1cc[c]cc1 + [H] (hydrogen atom),112.9
C-H,CC(=O)OC(CN)NC(=O)c1c[c]ccc1 + [H] (hydrogen atom),112.9

### C=CN1CCC(N(C)C)C1

bond,radicals formed,bond dissociation enthalpy (kcal/mol)
C-N,C=CN1C[CH]CC1 + C[N]C,77.8
C-N,C=CN1CCC([N]C)C1 + [CH3] (methyl radical),78.6
C-H,C=CN1[CH]CC(N(C)C)C1 + [H] (hydrogen atom),88.8
C-H,C=CN1[CH]C(N(C)C)CC1 + [H] (hydrogen atom),89.1
C-H,C=CN1CC[C](N(C)C)C1 + [H] (hydrogen atom),90.8
C-H,[CH2]N(C)C1CCN(C=C)C1 + [H] (hydrogen atom),93.1
C-N,[CH]=C (vinyl radical) + CN(C)C1CC[N]C1,94.9
C-H,C=CN1C[CH]C(N(C)C)C1 + [H] (hydrogen atom),98.7
C-H,C=[C]N1CCC(N(C)C)C1 + [H] (hydrogen atom),106.5
C-H,[CH]=CN1CCC(N(C)C)C1 + [H] (hydrogen atom),113.1

### CC(C)(C)CS(=O)(=O)NC[N+](=O)[O-]

bond,radicals formed,bond dissociation enthalpy (kcal/mol)
C-N,[CH2]NS(=O)(=O)CC(C)(C)C + O=[N+][O-],57.1
N-S,CC(C)(C)C[S](=O)=O + [NH]C[N+](=O)[O-],72.9
C-S,[CH2]C(C)(C)C + O=[N+]([O-])CN[S](=O)=O,75.8
C-C,[CH3] (methyl radical) + C[C](C)CS(=O)(=O)NC[N+](=O)[O-],84.3
C-C,C[C](C)C (tert-butyl radical) + [CH2]S(=O)(=O)NC[N+](=O)[O-],88.7
C-N,CC(C)(C)CS([NH])(=O)=O + [CH2][N+](=O)[O-],89.4
C-H,CC(C)(C)CS(=O)(=O)N[CH][N+](=O)[O-] + [H] (hydrogen atom),90.3
C-H,CC(C)(C)[CH]S(=O)(=O)NC[N+](=O)[O-] + [H] (hydrogen atom),98.5
C-H,[CH2]C(C)(C)CS(=O)(=O)NC[N+](=O)[O-] + [H] (hydrogen atom),103.1
N-H,CC(C)(C)CS(=O)(=O)[N]C[N+](=O)[O-] + [H] (hydrogen atom),105.8

### COc1nc(C(N)=O)c[nH]1

bond,radicals formed,bond dissociation enthalpy (kcal/mol)
C-O,[CH3] (methyl radical) + NC(=O)c1c[nH]c([O])n1,56.5
N-H,COC1=NC(C(N)=O)=C[N]1 + [H] (hydrogen atom),88.4
C-H,[CH2]Oc1nc(C(N)=O)c[nH]1 + [H] (hydrogen atom),99.5
C-N,COc1nc([C]=O)c[nH]1 + [NH2] (amino radical),102.1
C-O,C[O] (methoxy radical) + NC(=O)c1c[nH][c]n1,110.3
C-C,COc1n[c]c[nH]1 + N[C]=O,111.0
N-H,COc1nc(C([NH])=O)c[nH]1 + [H] (hydrogen atom),114.8
C-H,COc1nc(C(N)=O)[c][nH]1 + [H] (hydrogen atom),122.4

### CSCNc1cccc(C(N)=O)c1

bond,radicals formed,bond dissociation enthalpy (kcal/mol)
C-S,C[S] + [CH2]Nc1cccc(C(N)=O)c1,64.9
C-N,[CH2]SC + [NH]c1cccc(C(N)=O)c1,67.0
C-S,[CH3] (methyl radical) + NC(=O)c1cccc(NC[S])c1,74.0
C-H,CS[CH]Nc1cccc(C(N)=O)c1 + [H] (hydrogen atom),88.4
N-H,CSC[N]c1cccc(C(N)=O)c1 + [H] (hydrogen atom),89.2
C-H,[CH2]SCNc1cccc(C(N)=O)c1 + [H] (hydrogen atom),94.4
C-N,CSCNc1cccc([C]=O)c1 + [NH2] (amino radical),98.2
C-C,CSCNc1c[c]ccc1 + N[C]=O,101.2
C-N,CSC[NH] + NC(=O)c1c[c]ccc1,101.3
C-H,CSCNc1[c]c(C(N)=O)ccc1 + [H] (hydrogen atom),110.1
N-H,CSCNc1cccc(C([NH])=O)c1 + [H] (hydrogen atom),110.9
C-H,CSCNc1cc[c]c(C(N)=O)c1 + [H] (hydrogen atom),111.9
C-H,CSCNc1c[c]cc(C(N)=O)c1 + [H] (hydrogen atom),112.7
C-H,CSCNc1[c]ccc(C(N)=O)c1 + [H] (hydrogen atom),112.7

### FC1CCCCCN1

bond,radicals formed,bond dissociation enthalpy (kcal/mol)
C-H,FC1CCCC[CH]N1 + [H] (hydrogen atom),92.6
C-H,F[C]1CCCCCN1 + [H] (hydrogen atom),96.6
C-H,FC1[CH]CCCCN1 + [H] (hydrogen atom),97.6
C-H,FC1CC[CH]CCN1 + [H] (hydrogen atom),97.8
N-H,FC1CCCCC[N]1 + [H] (hydrogen atom),98.7
C-H,FC1CCC[CH]CN1 + [H] (hydrogen atom),98.8
C-H,FC1C[CH]CCCN1 + [H] (hydrogen atom),99.6
C-F,[F] (fluorine atom) + [CH]1CCCCCN1,113.6

### S=C(NC1CCC1)NC1CO1

bond,radicals formed,bond dissociation enthalpy (kcal/mol)
C-N,[NH]C(=S)NC1CO1 + [CH]1CCC1,84.9
C-N,S=[C]NC1CCC1 + [NH]C1CO1,87.6
C-N,[NH]C(=S)NC1CCC1 + [CH]1CO1,89.4
C-N,S=[C]NC1CO1 + [NH]C1CCC1,92.4
C-H,S=C(N[C]1CCC1)NC1CO1 + [H] (hydrogen atom),94.4
N-H,S=C([N]C1CO1)NC1CCC1 + [H] (hydrogen atom),96.5
N-H,S=C([N]C1CCC1)NC1CO1 + [H] (hydrogen atom),98.0
C-H,S=C(N[C]1CO1)NC1CCC1 + [H] (hydrogen atom),100.5
C-H,S=C(NC1C[CH]C1)NC1CO1 + [H] (hydrogen atom),100.6
C-H,S=C(NC1[CH]CC1)NC1CO1 + [H] (hydrogen atom),101.3
C-H,S=C(NC1CCC1)NC1[CH]O1 + [H] (hydrogen atom),103.6

### CN(C=CP(C)C)CC1CO1

bond,radicals formed,bond dissociation enthalpy (kcal/mol)
C-N,C[N]C=CP(C)C + [CH2]C1CO1,67.2
C-P,C[P]C=CN(C)CC1CO1 + [CH3] (methyl radical),69.4
C-N,[CH3] (methyl radical) + CP(C)C=C[N]CC1CO1,69.7
C-C,[CH2]N(C)C=CP(C)C + [CH]1CO1,87.0
C-P,[CH]=CN(C)CC1CO1 + C[P]C,88.5
C-H,CN([CH]C1CO1)C=CP(C)C + [H] (hydrogen atom),90.3
C-H,[CH2]N(C=CP(C)C)CC1CO1 + [H] (hydrogen atom),92.1
C-H,[CH2]P(C)C=CN(C)CC1CO1 + [H] (hydrogen atom),97.2
C-N,C[N]CC1CO1 + [CH]=CP(C)C,97.6
C-H,CN(C=CP(C)C)C[C]1CO1 + [H] (hydrogen atom),101.9
C-H,CN(C=[C]P(C)C)CC1CO1 + [H] (hydrogen atom),103.3
C-H,CN(C=CP(C)C)CC1[CH]O1 + [H] (hydrogen atom),103.8
C-H,CN([C]=CP(C)C)CC1CO1 + [H] (hydrogen atom),105.9